**Cube of single atoms of O and P, P8O10, calculated**

Start (Å):
O 1.59 -0.01 0.04
O 3.14 -0.04 0.07
P 3.36 1.44 -0.08
P 3.30 3.06 0.07
O 2.10 3.36 0.08
O 0.45 3.28 -0.04
O 0.02 2.39 0.05
P -0.03 0.01 2.53
P 2.34 0.03 3.30
P 3.42 0.50 3.33
O 3.31 2.08 3.35
O 2.96 3.41 3.25
O 1.46 3.26 3.33
P 0.10 3.25 3.39
O -0.08 1.50 3.37
O 3.25 -0.07 1.80
P 3.44 3.36 1.70
P -0.04 3.29 1.74

Relaxed: P8O10
Energy released: 9178 kJ/mol, ±2%

Heated to 2200 K, 1.5 ps at each temperature: P6O6 and P2O4

* * *

**Fish of single atoms of C, C15**

Start (Å):
C (4.30, 0.07, -0.05); C (2.95, 0.67, 0.02); C (1.62, 1.35, 0.02); C (0.26, 2.08, -0.01); C (-0.87, 1.31, 0.12); C (-2.12, 0.36, -0.03); C (-3.17, -0.79, 0.05); C (-4.30, -1.51, 0.00); C (-4.32, 0.02, 0.07); C (-4.28, 1.56, 0.04); C (-3.25, 0.70, -0.03); C (-0.94, -1.37, -0.08); C (0.33, -2.05, -0.03); C (1.54, -1.33, -0.08); C (2.95, -0.69, -0.01)

Relaxed: C15
Energy released: 1750 kJ/mol, ±2%

* * *

**Snake of single atoms of Li, Li12**

Start (Å):
Li -0.00 -0.05 0.02
Li 0.65 1.15 0.04
Li 1.85 1.84 0.00
Li 2.86 0.90 0.02
Li 3.53 -0.08 0.02
Li 4.23 -1.33 0.05
Li 5.39 -1.70 -0.07
Li 6.39 -0.76 0.04
Li 7.02 0.35 0.01
Li 7.82 1.39 0.02
Li 9.02 1.83 -0.06
Li 9.90 0.65 0.04

Relaxed: Li12
Energy released: 36.5 eV, ±2%

Relaxed positions (Å):
Li 3.09 -0.58 -2.04
Li 1.34 1.02 -0.07
Li 4.25 2.51 -0.88
Li 3.35 1.27 2.27
Li 4.04 0.11 0.17
Li 2.52 -1.81 1.08
Li 5.49 -2.03 -0.53
Li 5.64 -0.93 2.05
Li 6.29 0.53 -1.64
Li 6.43 1.60 0.87
Li 7.82 2.92 -1.26
Li 8.38 -0.41 0.12

Heated to 2200 K, 1.5 ps at each temperature: Li6, Li2 and 4 Li

* * *

**Star of single atoms of C, H, N and O, C6H5N5O5**

Start (Å):
C (-0.05, 4.53, 0.13); N (-0.37, 3.34, 0.05); O (-0.69, 1.96, 0.03); H (-1.23, 0.76, -0.08); C (-1.56, -0.40, 0.12); N (-2.05, -1.65, 0.02); O (-2.44, -2.98, -0.04); H (-1.26, -2.59, -0.06); C (-0.24, -1.76, 0.09); N (0.89, -1.08, 0.07); O (1.89, -0.35, -0.06); H (3.04, 0.52, -0.02); C (4.05, 1.27, -0.06); N (2.00, 1.36, -0.06); O (0.66, 1.46, -0.05); H (-1.96, 1.33, -0.01); C (-3.32, 1.33, 0.02); N (-3.00, 0.47, 0.04); O (1.17, -2.50, 0.05); H (2.24, -3.44, -0.04); C (2.15, -1.67, 0.04)

Relaxed: C2H2N2O, C2HNO2 and 2 CHNO
Energy released: 1321 kcal/mol, ±2%

Relaxed positions (Å):
C (-0.96, 6.49, -0.23); N (-0.50, 5.43, -0.08); O (0.10, 4.26, 0.08); H (-1.35, -0.93, -0.01); C (-2.27, -0.37, 0.05); N (-3.45, -0.86, 0.11); O (-3.48, -2.23, 0.08); H (-2.56, -2.57, 0.05); C (-0.29, -3.23, 0.07); N (0.88, -3.32, 0.07); O (2.90, -2.25, 0.18); H (2.50, 2.66, 0.16); C (2.00, 1.74, 0.03); N (1.37, 0.79, -0.17); O (0.71, -0.21, -0.37); H (-0.62, 3.59, 0.10); C (-1.72, 2.10, 0.11); N (-2.11, 1.00, 0.09); O (2.77, -4.49, -0.10); H (3.73, -4.42, -0.11); C (2.29, -3.26, 0.06)

* * *

**Stick-man of single atoms of Br and K, K17Br3**

Start (Å):
K (1.77, 3.04, -0.03); K (-1.70, 2.95, -0.05); K (-3.37, 0.09, 0.06); K (-1.73, -2.97, 0.10); K (1.75, -3.03, -0.00); K (-0.03, -7.01, 0.00); K (0.09, -10.39, -0.02); Br (0.10, -13.87, 0.09); K (-8.03, -2.84, 0.02); K (-5.34, -4.17, 0.01); Br (-2.65, -5.54, 0.02); K (2.81, -5.29, -0.02); K (5.48, -3.61, -0.00); K (8.04, -2.18, -0.05); Br (-5.84, -23.13, -0.02); K (-4.15, -20.57, 0.09); K (-2.43, -17.80, -0.05); K (2.46, -17.80, 0.04); K (4.09, -20.48, 0.09); K (5.79, -23.12, -0.02)

Relaxed: K17Br3
Energy released: 11.7 eV, ±2%

Relaxed positions (Å):
K (3.52, -7.42, 2.82); K (-0.14, -4.11, 2.38); K (-3.60, -5.45, -0.60); K (-0.78, -7.88, 4.52); K (0.89, -3.91, -1.97); K (0.63, -11.51, 2.37); K (4.15, -10.52, -0.71); Br (3.33, -10.99, -3.69); K (-6.75, -8.50, -1.08); K (-3.76, -9.41, 1.70); Br (-1.98, -10.68, 3.90); K (0.30, -7.81, -0.10); K (4.71, -6.02, -1.23); K (4.08, -3.08, 1.86); Br (-5.05, -11.19, -0.60); K (-2.98, -9.68, -2.71); K (1.70, -8.36, -4.09); K (0.70, -12.34, -2.69); K (-2.81, -13.39, -0.36); K (0.99, -15.49, 0.50)

Heated to 2200 K, 1.5 ps at each temperature: K14Br3, K2 and K

* * *

**Tree of single atoms of Cl and Na, Na6Cl6**

Start (Å):
Cl -0.08 0.03 -0.02
Na 0.02 2.69 -0.11
Cl 0.10 5.28 0.09
Na -0.11 8.16 0.09
Cl -0.07 10.74 -0.01
Na -0.03 13.51 0.02
Cl -5.77 5.88 -0.03
Na -2.81 4.95 -0.03
Cl 2.90 4.79 0.02
Na 5.79 5.75 0.09
Cl -3.86 10.76 0.02
Na 3.82 10.69 0.01

Relaxed: Na6Cl6
Energy released: 1197 kJ/mol, ±2%